Computed conformers (gas phase, atoms numbered as in the SMILES, hydrogens last, ±0.1 kcal/mol)

COC[C@H]1CC=CCC1

conformer: shape | ΔE (kcal/mol)
1: C1-O2-C3-C4 178°; O2-C3-C4-C5 173° | 0.00
2: C1-O2-C3-C4 -180°; O2-C3-C4-C5 59° | 0.03
3: C1-O2-C3-C4 180°; O2-C3-C4-C5 -64° | 0.27
4: C1-O2-C3-C4 -179°; O2-C3-C4-C5 67° | 0.74
5: C1-O2-C3-C4 -76°; O2-C3-C4-C5 179° | 1.08

COC[C@H]1CCC=C[C@H]1C(C)C

1: C1-O2-C3-C4 -180°; O2-C3-C4-C5 56°; C8-C9-C10-C11 -62° | 0.00
2: C1-O2-C3-C4 71°; O2-C3-C4-C5 48°; C8-C9-C10-C11 -62° | 0.94
3: C1-O2-C3-C4 178°; O2-C3-C4-C5 155°; C8-C9-C10-C11 -175° | 1.14
4: C1-O2-C3-C4 178°; O2-C3-C4-C5 55°; C8-C9-C10-C11 -83° | 1.62
5: C1-O2-C3-C4 -179°; O2-C3-C4-C5 -50°; C8-C9-C10-C11 60° | 1.65

COC[C@H]1CCC=C[C@@H]1C(C)C

1: C1-O2-C3-C4 179°; O2-C3-C4-C5 -66°; C8-C9-C10-C11 -60° | 0.00
2: C1-O2-C3-C4 179°; O2-C3-C4-C5 54°; C8-C9-C10-C11 165° | 0.10
3: C1-O2-C3-C4 -179°; O2-C3-C4-C5 62°; C8-C9-C10-C11 -57° | 0.23
4: C1-O2-C3-C4 175°; O2-C3-C4-C5 167°; C8-C9-C10-C11 58° | 0.85
5: C1-O2-C3-C4 -179°; O2-C3-C4-C5 156°; C8-C9-C10-C11 64° | 0.90

COC[C@H]1CCC=C[C@H]1C(F)(F)F

1: C1-O2-C3-C4 179°; O2-C3-C4-C5 51°; C8-C9-C10-F11 176° | 0.00
2: C1-O2-C3-C4 173°; O2-C3-C4-C5 175°; C8-C9-C10-F11 70° | 0.49
3: C1-O2-C3-C4 -178°; O2-C3-C4-C5 66°; C8-C9-C10-F11 71° | 0.60
4: C1-O2-C3-C4 72°; O2-C3-C4-C5 46°; C8-C9-C10-F11 55° | 1.05

COC[C@H]1CCC=C[C@H]1C(N)=O

1: C1-O2-C3-C4 -176°; O2-C3-C4-C5 -178°; C8-C9-C10-N11 -140°; C9-C10-N11-H26 -20°; hydrogen bond N11-H···O2 2.27 Å | 0.00
2: C1-O2-C3-C4 -72°; O2-C3-C4-C5 -173°; C8-C9-C10-N11 -143°; C9-C10-N11-H26 -169°; hydrogen bond N11-H···O2 2.15 Å | 0.57
3: C1-O2-C3-C4 -160°; O2-C3-C4-C5 -48°; C8-C9-C10-N11 33°; C9-C10-N11-H26 5° | 1.33
4: C1-O2-C3-C4 179°; O2-C3-C4-C5 57°; C8-C9-C10-N11 -166°; C9-C10-N11-H26 10° | 2.43

COC[C@H]1CCC=C[C@@H]1C(N)=O

1: C1-O2-C3-C4 -170°; O2-C3-C4-C5 -58°; C8-C9-C10-N11 -38°; C9-C10-N11-H26 179° | 0.00
2: C1-O2-C3-C4 179°; O2-C3-C4-C5 63°; C8-C9-C10-N11 -42°; C9-C10-N11-H26 -180° | 0.03
3: C1-O2-C3-C4 180°; O2-C3-C4-C5 -63°; C8-C9-C10-N11 87°; C9-C10-N11-H26 8° | 0.08
4: C1-O2-C3-C4 -81°; O2-C3-C4-C5 -175°; C8-C9-C10-N11 96°; C9-C10-N11-H26 174° | 0.17
5: C1-O2-C3-C4 177°; O2-C3-C4-C5 62°; C8-C9-C10-N11 85°; C9-C10-N11-H26 -5° | 1.17